Relaxed molecules, computed positions (Å). Atoms in no particular order

atom,x (Å),y (Å),z (Å)
C1,-1.006,0.302,1.423
C2,0.810,-0.167,-0.640
C3,-1.866,1.092,3.607
O4,3.215,-0.672,-1.395
C5,-0.045,0.866,-0.646
O6,-0.945,1.174,0.288
H7,0.908,-0.900,0.145
H8,-0.045,1.570,-1.465
O9,1.826,0.857,-2.783
H10,1.341,-2.565,-2.242
H11,-0.038,0.296,1.928
H12,0.375,-1.458,-3.275
H13,-2.667,1.427,4.249
H14,2.076,-1.828,-3.692
C15,-2.078,0.801,2.327
H16,-0.881,1.001,4.046
H17,-1.226,-0.709,1.068
S18,1.947,-0.304,-1.950
C19,1.362,-1.687,-2.882
H20,-3.064,0.905,1.890

Bonds of each atom but hydrogen, with their lengths:
C1: O6 1.433, H11 1.092, C15 1.488, H17 1.094
C2: C5 1.341, H7 1.078, S18 1.740
C3: H13 1.080, C15 1.330, H16 1.082
O4: S18 1.432
C5: C2 1.341, O6 1.333, H8 1.080
O6: C1 1.433, C5 1.333
O9: S18 1.434
C15: C1 1.488, C3 1.330, H20 1.084
S18: C2 1.740, O4 1.432, O9 1.434, C19 1.767
C19: H10 1.087, H12 1.087, H14 1.089, S18 1.767

Double bonds: C2=C5, C3=C15, O4=S18, O9=S18

SMILES: C=CCO/C=C/S(C)(=O)=O

Atoms in the order of the SMILES: C3, C15, C1, O6, C5, C2, S18, C19, O9, O4


atom,x (Å),y (Å),z (Å)
H1,-0.288,-0.791,-3.085
C2,0.245,-0.468,-0.431
H3,-1.077,-0.878,3.221
H4,0.372,-1.710,3.849
C5,-0.345,1.917,-0.913
O6,-0.203,-0.327,0.902
C7,0.469,-1.196,1.776
F8,0.511,0.280,3.631
H9,1.316,-0.231,-0.490
H10,0.703,2.203,-1.024
C11,-0.133,0.243,-2.778
H12,0.922,0.485,-2.921
H13,-0.942,2.579,-1.540
H14,0.250,-2.242,1.525
H15,-1.598,0.207,-1.213
H16,0.114,-1.508,-0.757
H17,-0.630,2.069,0.125
C18,-0.542,0.465,-1.328
H19,-0.711,0.883,-3.444
H20,1.554,-1.050,1.713
C21,0.011,-0.930,3.180

Bonds of each atom but hydrogen, with their lengths:
C2: O6 1.413, H9 1.098, H16 1.098, C18 1.515
C5: H10 1.092, H13 1.090, H17 1.087, C18 1.523
O6: C2 1.413, C7 1.404
C7: O6 1.404, H14 1.098, H20 1.097, C21 1.501
F8: C21 1.385
C11: H1 1.090, H12 1.092, C18 1.523, H19 1.090
C18: C2 1.515, C5 1.523, C11 1.523, H15 1.093
C21: H3 1.090, H4 1.089, C7 1.501, F8 1.385

SMILES: CC(C)COCCF

Atoms in the order of the SMILES: C5, C18, C11, C2, O6, C7, C21, F8